## Conformers, calculated (gas phase, atoms numbered as in the SMILES, hydrogens last, machine-learned potential, ±0.1 kcal/mol)

### N[C@H]1[C@H](CO[C@H]2OCCCS2)CCC[C@@H]1S

conformer: shape | energy above the lowest (kcal/mol)
1: H17-N1-C2-C3 65°; C2-C3-C4-O5 -58°; C3-C4-O5-C6 162°; C4-O5-C6-O7 160°; C14-C15-S16-H37 -165°; N1 on C2 equatorial; C4 on C3 equatorial; S16 on C15 equatorial; O5 on C6 axial | 0.00
2: H17-N1-C2-C3 45°; C2-C3-C4-O5 64°; C3-C4-O5-C6 178°; C4-O5-C6-O7 61°; C14-C15-S16-H37 -165°; N1 on C2 equatorial; C4 on C3 equatorial; S16 on C15 equatorial; O5 on C6 axial; hydrogen bond N1-H···O5 2.06 Å | 1.66
3: H17-N1-C2-C3 -168°; C2-C3-C4-O5 176°; C3-C4-O5-C6 -179°; C4-O5-C6-O7 62°; C14-C15-S16-H37 74°; N1 on C2 equatorial; C4 on C3 equatorial; S16 on C15 equatorial; O5 on C6 axial | 2.50
4: H17-N1-C2-C3 74°; C2-C3-C4-O5 -58°; C3-C4-O5-C6 156°; C4-O5-C6-O7 -65°; C14-C15-S16-H37 -58° | 2.84
5: H17-N1-C2-C3 -70°; C2-C3-C4-O5 175°; C3-C4-O5-C6 -72°; C4-O5-C6-O7 97°; C14-C15-S16-H37 53°; N1 on C2 equatorial; C4 on C3 equatorial; S16 on C15 equatorial; O5 on C6 axial | 4.15

### c1ccc2cc(OC[C@]34CNCCO[C@H]3CNCN4)ncc2c1

1: C5-C6-O7-C8 -172°; C6-O7-C8-C9 -100°; O7-C8-C9-C10 -62°; hydrogen bond N19-H···N20 2.20 Å | 0.00
2: C5-C6-O7-C8 -179°; C6-O7-C8-C9 -177°; O7-C8-C9-C10 -67° | 1.27
3: C5-C6-O7-C8 174°; C6-O7-C8-C9 104°; O7-C8-C9-C10 -70°; C8 on C9 axial; C10 on C9 equatorial; O14 on C15 axial; hydrogen bond N11-H···N20 2.30 Å | 2.73
4: C5-C6-O7-C8 -13°; C6-O7-C8-C9 -117°; O7-C8-C9-C10 -180° | 3.93
5: C5-C6-O7-C8 178°; C6-O7-C8-C9 -109°; O7-C8-C9-C10 -60°; C8 on C9 axial; C10 on C9 equatorial; O14 on C15 axial | 4.27

### CCNC(=O)c1cccc(-c2ccccc2)c1

1: C1-C2-N3-C4 -79°; C2-N3-C4-O5 -6°; N3-C4-C6-C7 24°; C9-C10-C11-C12 -38° | 0.00
2: C1-C2-N3-C4 -79°; C2-N3-C4-O5 -5°; N3-C4-C6-C7 -156°; C9-C10-C11-C12 40° | 0.04
3: C1-C2-N3-C4 -78°; C2-N3-C4-O5 -5°; N3-C4-C6-C7 24°; C9-C10-C11-C12 37° | 0.14
4: C1-C2-N3-C4 -81°; C2-N3-C4-O5 -1°; N3-C4-C6-C7 -26°; C9-C10-C11-C12 37° | 0.19
5: C1-C2-N3-C4 83°; C2-N3-C4-O5 0°; N3-C4-C6-C7 -154°; C9-C10-C11-C12 -140° | 0.22

### C=Cc1ccnc(-c2ccccc2)c1

1: C1-C2-C3-C4 -171°; N6-C7-C8-C9 -154° | 0.00
2: C1-C2-C3-C4 0°; N6-C7-C8-C9 0° | 0.19

### C#CC(=O)/C(=C\C=C)CF

1: C2-C3-C5-C6 1°; C5-C6-C7-C8 180°; C3-C5-C9-F10 180° | 0.00
2: C2-C3-C5-C6 160°; C5-C6-C7-C8 180°; C3-C5-C9-F10 -66° | 0.33
3: C2-C3-C5-C6 34°; C5-C6-C7-C8 179°; C3-C5-C9-F10 69° | 1.35
4: C2-C3-C5-C6 -34°; C5-C6-C7-C8 -45°; C3-C5-C9-F10 -176° | 4.36

### NC/C=C/C=N/Br

1: H8-N1-C2-C3 -59°; N1-C2-C3-C4 0°; C3-C4-C5-N6 -180° | 0.00
2: H8-N1-C2-C3 173°; N1-C2-C3-C4 -4°; C3-C4-C5-N6 -179° | 0.16
3: H8-N1-C2-C3 -173°; N1-C2-C3-C4 -125°; C3-C4-C5-N6 -179° | 0.18
4: H8-N1-C2-C3 -63°; N1-C2-C3-C4 -117°; C3-C4-C5-N6 -180° | 0.42
5: H8-N1-C2-C3 64°; N1-C2-C3-C4 126°; C3-C4-C5-N6 -179° | 1.83